Calculated enthalpies of isomers of C15H25F4N3O2 (gas phase, 298.15 K, machine-learned potential, ±0.015 eV)

isomer: enthalpy above the lowest of these (eV)
COCC(C)(C)N1CN(/C=N/O)[C@@H]2[C@@H](F)[C@@H](C(F)(F)F)C[C@H]2[C@H]1C: 0.175
COCC(C)(C)N1CN(/C=N/O)[C@@H]2[C@H](F)[C@H](C(F)(F)F)C[C@@H]2[C@H]1C: 0.122
COCC(C)(C)N1CN(/C=N/O)[C@@H]2[C@@H](F)[C@H](C(F)(F)F)C[C@@H]2[C@H]1C: 0.000
COCC(C)(C)N1CN(/C=N/O)[C@@H]2[C@H](F)[C@@H](C(F)(F)F)C[C@H]2[C@H]1C: 0.116